Electron affinities of radicals, calculated (gas phase, 298.15 K, machine-learned potential, ±2 kJ/mol):

| radical | anion | electron affinity (kJ/mol) |
| --- | --- | --- |
| CS[N]C(=S)NC(C)C | CS[N-]C(=S)NC(C)C | 239.5 |
| CSNC(=S)[N]C(C)C | CSNC(=S)[N-]C(C)C | 283.5 |